**Calculated heats of reaction (isolated molecules, 298.15 K, machine-learned potential, ±0.03 eV)**

reaction,type,ΔH (eV)
N#Cc1cnc(CO)nc1 = N#Cc1cnc(C=O)nc1 + hydrogen ([H][H]),loss of hydrogen from the alcohol,1.020
N#Cc1cnc(CO)nc1 + chlorine (ClCl) = N#Cc1cnc(CO)nc1Cl + hydrogen chloride (Cl),chlorination of the aromatic ring,-1.253
C#Cc1ncc(F)cn1 + nitric acid (O[N+](=O)[O-]) = C#Cc1ncc(F)c([N+](=O)[O-])n1 + water (O),nitration of the aromatic ring with nitric acid,-0.881
C#Cc1ncc(F)cn1 + chlorine (ClCl) = C#Cc1ncc(F)c(Cl)n1 + hydrogen chloride (Cl),chlorination of the aromatic ring,-1.231
CC(=O)NCC(=O)N(C)CC(C)C + methane (C) = ethane (CC) + CCCN(C)C(=O)CNC(C)=O,exchange of groups with methane,0.204
CC(=O)NCC(=O)N(C)CC(C)C + methane (C) = CC(=O)NCC(=O)N(C)C + isobutane (CC(C)C),exchange of groups with methane,0.220
C=CC(=C)c1ccccc1 + hydrogen chloride (Cl) = C=CC(CCl)c1ccccc1,addition of hydrogen chloride to the C=C bond,-0.392
C=CC(=C)c1ccccc1 + water (O) = C=C(c1ccccc1)C(C)O,addition of water to the C=C bond,-0.414
COc1ccc(C=C(F)C2CC2)cc1 + chlorine (ClCl) = COc1ccc(C=C(F)C2CC2)cc1Cl + hydrogen chloride (Cl),chlorination of the aromatic ring,-1.167
COc1ccc(C=C(F)C2CC2)cc1 + bromine (BrBr) = COc1ccc(C(Br)C(F)(Br)C2CC2)cc1,addition of bromine to the C=C bond,-1.006
CC(C)(C)c1cscn1 + chlorine (ClCl) = CC(C)(C)c1ncsc1Cl + hydrogen chloride (Cl),chlorination of the aromatic ring,-0.951
CC(C)(C)c1cscn1 + nitric acid (O[N+](=O)[O-]) = CC(C)(C)c1ncsc1[N+](=O)[O-] + water (O),nitration of the aromatic ring with nitric acid,-0.844